Effects of one substituent, calculated (isolated molecules, 298.15 K, ±0.5 kcal/mol):

Bond dissociation enthalpy:

| substituent | molecule | product | bond dissociation enthalpy (kcal/mol) |
| --- | --- | --- | --- |
| 4-methoxyphenyl | COc1ccc(CC(=S)OCC(N)=O)cc1 | COc1ccc(CC(=S)O[CH]C(N)=O)cc1 + [H] | 94.3 |
| methoxy | COCC(=S)OCC(N)=O | COCC(=S)O[CH]C(N)=O + [H] | 93.6 |
| 4-aminophenyl | NC(=O)COC(=S)Cc1ccc(N)cc1 | NC(=O)[CH]OC(=S)Cc1ccc(N)cc1 + [H] | 94.5 |
| bromo | NC(=O)COC(=S)CBr | NC(=O)[CH]OC(=S)CBr + [H] | 94.1 |
| carbamoyl | NC(=O)COC(=S)CC(N)=O | NC(=O)[CH]OC(=S)CC(N)=O + [H] | 96.2 |
| H | CC(=S)OCC(N)=O | CC(=S)O[CH]C(N)=O + [H] | 93.2 |
| 4-pyridyl | NC(=O)COC(=S)Cc1ccncc1 | NC(=O)[CH]OC(=S)Cc1ccncc1 + [H] | 94.3 |

| substituent | molecule | product | bond dissociation enthalpy (kcal/mol) |
| --- | --- | --- | --- |
| isopropyl | CC(C)C1CC(=O)N(C)C1 | CC(C)C1[CH]N(C)C(=O)C1 + [H] | 93.0 |
| benzyl | CN1CC(Cc2ccccc2)CC1=O | CN1[CH]C(Cc2ccccc2)CC1=O + [H] | 92.5 |
| vinyl | C=CC1CC(=O)N(C)C1 | C=CC1[CH]N(C)C(=O)C1 + [H] | 92.5 |
| methylthio | CSC1CC(=O)N(C)C1 | CSC1[CH]N(C)C(=O)C1 + [H] | 90.4 |
| chloro | CN1CC(Cl)CC1=O | CN1[CH]C(Cl)CC1=O + [H] | 89.8 |
| hydroxy | CN1CC(O)CC1=O | CN1[CH]C(O)CC1=O + [H] | 92.3 |
| fluoro | CN1CC(F)CC1=O | CN1[CH]C(F)CC1=O + [H] | 91.4 |
| methyl | CC1CC(=O)N(C)C1 | CC1[CH]N(C)C(=O)C1 + [H] | 92.5 |
| dimethylamino | CN1CC(N(C)C)CC1=O | CN1[CH]C(N(C)C)CC1=O + [H] | 93.2 |
| methoxy | COC1CC(=O)N(C)C1 | COC1[CH]N(C)C(=O)C1 + [H] | 92.0 |
| cyano | CN1CC(C#N)CC1=O | CN1[CH]C(C#N)CC1=O + [H] | 93.1 |
| H | CN1CCCC1=O | CN1[CH]CCC1=O + [H] | 92.4 |
| nitro | CN1CC([N+](=O)[O-])CC1=O | CN1[CH]C([N+](=O)[O-])CC1=O + [H] | 90.1 |
| formyl | CN1CC(C=O)CC1=O | CN1[CH]C(C=O)CC1=O + [H] | 91.9 |
| carboxy | CN1CC(C(=O)O)CC1=O | CN1[CH]C(C(=O)O)CC1=O + [H] | 92.1 |
| amino | CN1CC(N)CC1=O | CN1[CH]C(N)CC1=O + [H] | 92.5 |
| ethyl | CCC1CC(=O)N(C)C1 | CCC1[CH]N(C)C(=O)C1 + [H] | 92.4 |
| methoxycarbonyl | COC(=O)C1CC(=O)N(C)C1 | COC(=O)C1[CH]N(C)C(=O)C1 + [H] | 92.1 |
| trifluoromethyl | CN1CC(C(F)(F)F)CC1=O | CN1[CH]C(C(F)(F)F)CC1=O + [H] | 92.1 |
| mercapto | CN1CC(S)CC1=O | CN1[CH]C(S)CC1=O + [H] | 90.8 |
| hydroxymethyl | CN1CC(CO)CC1=O | CN1[CH]C(CO)CC1=O + [H] | 92.9 |
| acetamido | CC(=O)NC1CC(=O)N(C)C1 | CC(=O)NC1[CH]N(C)C(=O)C1 + [H] | 93.0 |
| phenyl | CN1CC(c2ccccc2)CC1=O | CN1[CH]C(c2ccccc2)CC1=O + [H] | 92.2 |
| bromo | CN1CC(Br)CC1=O | CN1[CH]C(Br)CC1=O + [H] | 87.8 |
| tert-butyl | CN1CC(C(C)(C)C)CC1=O | CN1[CH]C(C(C)(C)C)CC1=O + [H] | 91.5 |
| aminomethyl | CN1CC(CN)CC1=O | CN1[CH]C(CN)CC1=O + [H] | 92.9 |
| carbamoyl | CN1CC(C(N)=O)CC1=O | CN1[CH]C(C(N)=O)CC1=O + [H] | 92.4 |
| acetoxy | CC(=O)OC1CC(=O)N(C)C1 | CC(=O)OC1[CH]N(C)C(=O)C1 + [H] | 91.7 |
| ethynyl | C#CC1CC(=O)N(C)C1 | C#CC1[CH]N(C)C(=O)C1 + [H] | 93.5 |
| acetyl | CC(=O)C1CC(=O)N(C)C1 | CC(=O)C1[CH]N(C)C(=O)C1 + [H] | 92.0 |
| cyclopropyl | CN1CC(C2CC2)CC1=O | CN1[CH]C(C2CC2)CC1=O + [H] | 92.5 |
| methylsulfonyl | CN1CC(S(C)(=O)=O)CC1=O | CN1[CH]C(S(C)(=O)=O)CC1=O + [H] | 90.9 |

Deprotonation enthalpy:

| substituent | molecule | product | deprotonation enthalpy (kcal/mol) |
| --- | --- | --- | --- |
| H | C=CCC(C)C(=O)O | C=CC[C-](C)C(=O)O | 366.5 |
| formyl | C=CCC(CC=O)C(=O)O | C=CC[C-](CC=O)C(=O)O | 355.0 |
| silyl | C=CCC(C[SiH3])C(=O)O | C=CC[C-](C[SiH3])C(=O)O | 359.9 |
| benzyl | C=CCC(CCc1ccccc1)C(=O)O | C=CC[C-](CCc1ccccc1)C(=O)O | 361.7 |
| isopropenyl | C=CCC(CC(=C)C)C(=O)O | C=CC[C-](CC(=C)C)C(=O)O | 360.9 |
| dihydroxyboryl | C=CCC(CB(O)O)C(=O)O | C=CC[C-](CB(O)O)C(=O)O | 354.9 |